Computed effects of one substituent (isolated molecules, 298.15 K, machine-learned potential, ±3 kJ/mol):

Bond dissociation enthalpy:

{"substituent": "isopropyl", "molecule": "CC(C)CNS(=O)(=O)c1cccc(N)c1", "product": "CC(C)CNS(=O)(=O)c1c[c]cc(N)c1 + [H]", "bond_dissociation_enthalpy_kj_per_mol": 472}
{"substituent": "cyclopropyl", "molecule": "Nc1cccc(S(=O)(=O)NCC2CC2)c1", "product": "Nc1c[c]cc(S(=O)(=O)NCC2CC2)c1 + [H]", "bond_dissociation_enthalpy_kj_per_mol": 472}
{"substituent": "mercapto", "molecule": "Nc1cccc(S(=O)(=O)NCS)c1", "product": "Nc1c[c]cc(S(=O)(=O)NCS)c1 + [H]", "bond_dissociation_enthalpy_kj_per_mol": 473}
{"substituent": "chloro", "molecule": "Nc1cccc(S(=O)(=O)NCCl)c1", "product": "Nc1c[c]cc(S(=O)(=O)NCCl)c1 + [H]", "bond_dissociation_enthalpy_kj_per_mol": 473}
{"substituent": "methoxycarbonyl", "molecule": "COC(=O)CNS(=O)(=O)c1cccc(N)c1", "product": "COC(=O)CNS(=O)(=O)c1c[c]cc(N)c1 + [H]", "bond_dissociation_enthalpy_kj_per_mol": 473}
{"substituent": "bromo", "molecule": "Nc1cccc(S(=O)(=O)NCBr)c1", "product": "Nc1c[c]cc(S(=O)(=O)NCBr)c1 + [H]", "bond_dissociation_enthalpy_kj_per_mol": 473}
{"substituent": "acetamido", "molecule": "CC(=O)NCNS(=O)(=O)c1cccc(N)c1", "product": "CC(=O)NCNS(=O)(=O)c1c[c]cc(N)c1 + [H]", "bond_dissociation_enthalpy_kj_per_mol": 473}
{"substituent": "acetyl", "molecule": "CC(=O)CNS(=O)(=O)c1cccc(N)c1", "product": "CC(=O)CNS(=O)(=O)c1c[c]cc(N)c1 + [H]", "bond_dissociation_enthalpy_kj_per_mol": 473}

{"substituent": "carboxy", "molecule": "NC(CC(F)F)C(=O)O", "product": "N[CH]C(=O)O + [CH2]C(F)F", "bond_dissociation_enthalpy_kj_per_mol": 303}
{"substituent": "methoxycarbonyl", "molecule": "COC(=O)C(N)CC(F)F", "product": "COC(=O)[CH]N + [CH2]C(F)F", "bond_dissociation_enthalpy_kj_per_mol": 307}
{"substituent": "carboxymethyl", "molecule": "NC(CC(=O)O)CC(F)F", "product": "N[CH]CC(=O)O + [CH2]C(F)F", "bond_dissociation_enthalpy_kj_per_mol": 354}
{"substituent": "H", "molecule": "NCCC(F)F", "product": "[CH2]N + [CH2]C(F)F", "bond_dissociation_enthalpy_kj_per_mol": 357}
{"substituent": "chloro", "molecule": "NC(Cl)CC(F)F", "product": "N[CH]Cl + [CH2]C(F)F", "bond_dissociation_enthalpy_kj_per_mol": 373}
{"substituent": "hydroxy", "molecule": "NC(O)CC(F)F", "product": "N[CH]O + [CH2]C(F)F", "bond_dissociation_enthalpy_kj_per_mol": 375}

Deprotonation enthalpy:

{"substituent": "methoxycarbonyl", "molecule": "COC(=O)C(CC(F)(F)F)OC(C)=O", "product": "[CH2-]C(=O)OC(CC(F)(F)F)C(=O)OC", "deprotonation_enthalpy_kj_per_mol": 1502}
{"substituent": "2-thienyl", "molecule": "CC(=O)OC(CC(F)(F)F)c1cccs1", "product": "[CH2-]C(=O)OC(CC(F)(F)F)c1cccs1", "deprotonation_enthalpy_kj_per_mol": 1517}
{"substituent": "4-methoxyphenyl", "molecule": "COc1ccc(C(CC(F)(F)F)OC(C)=O)cc1", "product": "[CH2-]C(=O)OC(CC(F)(F)F)c1ccc(OC)cc1", "deprotonation_enthalpy_kj_per_mol": 1520}
{"substituent": "cyclopropyl", "molecule": "CC(=O)OC(CC(F)(F)F)C1CC1", "product": "[CH2-]C(=O)OC(CC(F)(F)F)C1CC1", "deprotonation_enthalpy_kj_per_mol": 1524}
{"substituent": "H", "molecule": "CC(=O)OCCC(F)(F)F", "product": "[CH2-]C(=O)OCCC(F)(F)F", "deprotonation_enthalpy_kj_per_mol": 1524}
{"substituent": "methyl", "molecule": "CC(=O)OC(C)CC(F)(F)F", "product": "[CH2-]C(=O)OC(C)CC(F)(F)F", "deprotonation_enthalpy_kj_per_mol": 1526}